## Calculated isomers of C5H8Cl2O (isolated molecules, 298.15 K, ±0.4 kcal/mol)

| isomer | relative enthalpy (kcal/mol) |
| --- | --- |
| O[C@H](/C=C/CCl)CCl | 14.4 |
| ClC(Cl)CC[C@H]1CO1 | 29.0 |
| Cl[C@H]1CCC[C@H](Cl)O1 | 0.0 |